Distorted molecules, calculated positions (Å), relaxed positions (Å), forces (meV/Å, ±9) and work on the way back, half of force times distance (meV). Atoms in the order of the SMILES, hydrogens last

O=C1OC[C@H](C(F)(F)F)[C@H]1c1ccc(F)cc1

O1: at (-0.608, 2.918, -0.415); relaxed (-0.622, 2.927, -0.397); force (-489, 1142, 966); work (17)
C2: at (-0.144, 2.007, -1.003); relaxed (-0.179, 2.002, -1.005); force (-1274, -1583, 911); work (25)
O3: at (0.576, 2.159, -2.072); relaxed (0.613, 2.159, -2.095); force (1642, 620, -2126); work (55)
C4: at (0.997, 0.937, -2.654); relaxed (0.989, 0.892, -2.643); force (-3921, -1484, 659); work (53)
C5: at (0.786, -0.103, -1.558); relaxed (0.770, -0.112, -1.512); force (204, -514, 2339); work (54)
C6: at (0.516, -1.529, -2.022); relaxed (0.501, -1.501, -2.026); force (-691, 988, -6); work (19)
F7: at (-0.628, -1.551, -2.753); relaxed (-0.618, -1.557, -2.763); force (489, -195, 62); work (3)
F8: at (1.519, -1.920, -2.774); relaxed (1.506, -1.920, -2.807); force (575, -466, -929); work (12)
F9: at (0.376, -2.441, -1.065); relaxed (0.367, -2.382, -1.035); force (-66, 408, 264); work (16)
C10: at (-0.371, 0.504, -0.714); relaxed (-0.385, 0.514, -0.729); force (988, 1054, -1221); work (8)
C11: at (-0.482, 0.218, 0.715); relaxed (-0.457, 0.168, 0.731); force (811, -1061, 1478); work (48)
C12: at (-1.379, -0.747, 1.181); relaxed (-1.405, -0.744, 1.189); force (-1566, -108, -1222); work (15)
C13: at (-1.470, -1.089, 2.513); relaxed (-1.457, -1.107, 2.530); force (719, -246, 1301); work (18)
C14: at (-0.523, -0.525, 3.386); relaxed (-0.547, -0.538, 3.400); force (-1752, -1340, 554); work (34)
F15: at (-0.580, -0.898, 4.707); relaxed (-0.588, -0.881, 4.696); force (196, 417, -1103); work (9)
C16: at (0.401, 0.373, 2.964); relaxed (0.405, 0.376, 2.983); force (758, 199, 915); work (11)
C17: at (0.439, 0.732, 1.643); relaxed (0.441, 0.726, 1.640); force (-316, 368, -1268); work (0)
H18: at (1.957, 0.983, -2.943); relaxed (2.023, 0.959, -2.963); force (3291, 480, -1062); work (113)
H19: at (0.340, 0.660, -3.499); relaxed (0.354, 0.675, -3.501); force (327, 488, 181); work (6)
H20: at (1.667, -0.134, -0.875); relaxed (1.656, -0.174, -0.879); force (-383, -136, -606); work (6)
H21: at (-1.277, 0.256, -1.217); relaxed (-1.329, 0.252, -1.215); force (-926, -147, -369); work (24)
H22: at (-2.127, -1.182, 0.464); relaxed (-2.107, -1.183, 0.494); force (904, 402, 750); work (20)
H23: at (-2.166, -1.823, 2.935); relaxed (-2.185, -1.814, 2.900); force (211, 390, -466); work (8)
H24: at (1.096, 0.746, 3.695); relaxed (1.089, 0.803, 3.699); force (191, 240, -24); work (6)
H25: at (1.172, 1.451, 1.310); relaxed (1.167, 1.455, 1.307); force (80, 84, 22); work (0)

Sum of the work: 580 meV. Energy above the relaxed shape: 565 meV

O=NO[C@H]1CCC[C@@H]1Br

O1: at (1.864, -2.992, -1.429); relaxed (1.859, -2.998, -1.442); force (-161, 823, 1939); work (-15)
N2: at (1.665, -2.320, -0.458); relaxed (1.653, -2.348, -0.491); force (14, -735, -2851); work (57)
O3: at (1.073, -1.067, -0.884); relaxed (1.100, -1.087, -0.852); force (465, -744, 1207); work (33)
C4: at (0.817, -0.348, 0.344); relaxed (0.815, -0.330, 0.344); force (-16, 629, -202); work (6)
C5: at (0.763, 1.124, -0.043); relaxed (0.775, 1.144, -0.057); force (1489, 824, -853); work (23)
C6: at (-0.690, 1.487, -0.388); relaxed (-0.707, 1.467, -0.363); force (-199, -1663, 2113); work (45)
C7: at (-1.431, 0.140, -0.211); relaxed (-1.459, 0.137, -0.209); force (-490, 2, 216); work (7)
C8: at (-0.575, -0.665, 0.779); relaxed (-0.612, -0.658, 0.768); force (-1446, 200, -277); work (29)
Br9: at (-0.894, 0.021, 2.577); relaxed (-0.870, -0.008, 2.593); force (166, -58, 97); work (4)
H10: at (1.550, -0.598, 1.102); relaxed (1.558, -0.577, 1.096); force (264, -14, -157); work (1)
H11: at (1.443, 1.245, -0.934); relaxed (1.425, 1.300, -0.915); force (-598, 56, 953); work (16)
H12: at (1.165, 1.740, 0.776); relaxed (1.148, 1.756, 0.761); force (-194, -177, -366); work (3)
H13: at (-1.103, 2.165, 0.339); relaxed (-1.085, 2.194, 0.352); force (46, 424, 285); work (8)
H14: at (-0.853, 1.891, -1.329); relaxed (-0.839, 1.885, -1.358); force (-16, 651, -1754); work (23)
H15: at (-2.483, 0.240, 0.112); relaxed (-2.489, 0.252, 0.119); force (552, -40, -138); work (-2)
H16: at (-1.416, -0.408, -1.145); relaxed (-1.458, -0.410, -1.153); force (-49, -172, -271); work (2)
H17: at (-0.836, -1.719, 0.811); relaxed (-0.815, -1.723, 0.808); force (173, -3, 59); work (2)

Sum of the work: 243 meV. Energy above the relaxed shape: 241 meV

C/N=C(/Cc1ccc(N)cc1)Oc1ccccc1

C1: at (2.724, -0.077, 3.313); relaxed (2.724, -0.077, 3.313); force (15, -22, 14); work (0)
N2: at (1.387, 0.454, 3.093); relaxed (1.387, 0.454, 3.093); force (3, 9, 8); work (0)
C3: at (0.732, -0.012, 2.119); relaxed (0.732, -0.012, 2.119); force (-4, -9, -3); work (0)
C4: at (-0.639, 0.498, 1.777); relaxed (-0.639, 0.498, 1.777); force (69, 19, 61); work (0)
C5: at (-0.676, 1.189, 0.434); relaxed (-0.676, 1.189, 0.434); force (170, -341, 907); work (0)
C6: at (0.259, 2.171, 0.116); relaxed (0.259, 2.171, 0.116); force (80, 39, 52); work (0)
C7: at (0.236, 2.813, -1.114); relaxed (0.236, 2.813, -1.114); force (701, 607, 15); work (0)
C8: at (-0.732, 2.485, -2.066); relaxed (-0.732, 2.485, -2.066); force (3857, 3200, 208); work (0)
N9: at (-0.798, 3.174, -3.280); relaxed (-0.798, 3.174, -3.280); force (-400, -329, 108); work (0)
C10: at (-1.519, 1.555, -1.607); relaxed (-1.671, 1.502, -1.752); force (-8030, -2624, -8044); work (1263)
C11: at (-1.637, 0.864, -0.519); relaxed (-1.637, 0.864, -0.519); force (1178, -1502, 4696); work (0)
O12: at (1.313, -0.944, 1.283); relaxed (1.313, -0.944, 1.283); force (-14, -11, -3); work (0)
C13: at (0.531, -1.668, 0.403); relaxed (0.531, -1.668, 0.403); force (18, 41, 20); work (0)
C14: at (-0.385, -2.596, 0.878); relaxed (-0.385, -2.596, 0.878); force (-19, -24, -10); work (0)
C15: at (-1.132, -3.340, -0.030); relaxed (-1.132, -3.340, -0.030); force (32, 28, 2); work (0)
C16: at (-0.945, -3.166, -1.398); relaxed (-0.945, -3.166, -1.398); force (-32, -22, 0); work (0)
C17: at (-0.007, -2.248, -1.857); relaxed (-0.007, -2.248, -1.857); force (39, 36, -18); work (0)
C18: at (0.735, -1.491, -0.958); relaxed (0.735, -1.491, -0.958); force (-42, -43, -12); work (0)
H19: at (3.143, 0.388, 4.200); relaxed (3.143, 0.388, 4.200); force (-3, -2, -7); work (0)
H20: at (2.707, -1.159, 3.452); relaxed (2.707, -1.159, 3.452); force (-3, 7, -1); work (0)
H21: at (3.376, 0.130, 2.462); relaxed (3.376, 0.130, 2.462); force (4, 13, -3); work (0)
H22: at (-1.362, -0.318, 1.782); relaxed (-1.362, -0.318, 1.782); force (1, 4, -7); work (0)
H23: at (-0.904, 1.184, 2.578); relaxed (-0.904, 1.184, 2.578); force (2, -2, 9); work (0)
H24: at (1.019, 2.436, 0.842); relaxed (1.019, 2.436, 0.842); force (-21, -7, -19); work (0)
H25: at (0.966, 3.580, -1.337); relaxed (0.966, 3.580, -1.337); force (100, 34, 86); work (0)
H26: at (0.079, 3.565, -3.581); relaxed (0.079, 3.565, -3.581); force (12, -66, 93); work (0)
H27: at (-1.241, 2.660, -4.022); relaxed (-1.241, 2.660, -4.022); force (-74, -61, -29); work (0)
H28: at (-2.428, 1.235, -2.478); relaxed (-2.428, 1.235, -2.478); force (2390, 866, 2211); work (0)
H29: at (-2.359, 0.087, -0.305); relaxed (-2.359, 0.087, -0.305); force (-39, 161, -360); work (0)
H30: at (-0.505, -2.730, 1.944); relaxed (-0.505, -2.730, 1.944); force (-3, 3, 7); work (0)
H31: at (-1.850, -4.060, 0.333); relaxed (-1.850, -4.060, 0.333); force (-13, -15, 4); work (0)
H32: at (-1.525, -3.747, -2.100); relaxed (-1.525, -3.747, -2.100); force (7, 1, 0); work (0)
H33: at (0.142, -2.109, -2.919); relaxed (0.142, -2.109, -2.919); force (-6, -5, 19); work (0)
H34: at (1.448, -0.753, -1.292); relaxed (1.448, -0.753, -1.292); force (27, 19, -5); work (0)

Sum of the work: 1263 meV. Energy above the relaxed shape: 1392 meV

CC(=O)NC(=S)CC(=O)O

C1: at (0.580, -1.327, -2.322); relaxed (0.555, -1.347, -2.305); force (-2322, -518, 1213); work (45)
C2: at (0.558, -0.491, -1.048); relaxed (0.562, -0.491, -1.068); force (-320, 322, -819); work (8)
O3: at (1.379, -0.563, -0.188); relaxed (1.403, -0.568, -0.204); force (912, -355, 786); work (6)
N4: at (-0.501, 0.435, -0.974); relaxed (-0.511, 0.397, -1.016); force (-228, -2170, -3512); work (116)
C5: at (-0.871, 1.238, -0.011); relaxed (-0.882, 1.259, -0.014); force (-1222, 2517, 1742); work (31)
S6: at (-2.175, 2.256, -0.204); relaxed (-2.178, 2.230, -0.219); force (506, -526, 32); work (6)
C7: at (-0.079, 1.266, 1.259); relaxed (-0.071, 1.264, 1.250); force (302, -920, -667); work (5)
C8: at (-0.191, -0.064, 1.970); relaxed (-0.180, -0.043, 1.996); force (1194, 1464, 795); work (32)
O9: at (-0.925, -0.962, 1.719); relaxed (-0.942, -0.937, 1.739); force (-452, -745, -123); work (-7)
O10: at (0.675, -0.031, 3.025); relaxed (0.666, -0.066, 3.038); force (-656, -916, -261); work (17)
H11: at (-0.304, -2.048, -2.254); relaxed (-0.253, -2.074, -2.232); force (1210, 792, -119); work (19)
H12: at (0.411, -0.727, -3.188); relaxed (0.394, -0.748, -3.200); force (-7, 473, -602); work (-1)
H13: at (1.488, -1.867, -2.390); relaxed (1.502, -1.869, -2.374); force (758, -423, 16); work (6)
H14: at (-1.134, 0.422, -1.799); relaxed (-1.137, 0.407, -1.807); force (629, 186, 1008); work (-6)
H15: at (0.977, 1.456, 1.077); relaxed (0.983, 1.445, 1.045); force (-39, -80, -59); work (1)
H16: at (-0.444, 2.033, 1.895); relaxed (-0.447, 2.057, 1.892); force (-459, 602, 511); work (7)
H17: at (0.552, -0.895, 3.455); relaxed (0.533, -0.915, 3.478); force (194, 298, 60); work (-4)

Sum of the work: 280 meV. Energy above the relaxed shape: 276 meV

CS(=O)(=O)c1ccc(-c2ccco2)s1

C1: at (-0.735, -3.988, 0.376); relaxed (-0.714, -3.919, 0.341); force (5050, 4465, -780); work (221)
S2: at (-1.371, -2.747, 1.527); relaxed (-1.343, -2.723, 1.479); force (9726, -2909, 4810); work (-14)
O3: at (-0.954, -3.089, 2.918); relaxed (-0.906, -3.095, 2.790); force (-508, 784, -3032); work (180)
O4: at (-2.681, -2.629, 1.285); relaxed (-2.731, -2.534, 1.183); force (-7773, 1494, -1937); work (364)
C5: at (-0.369, -1.346, 1.044); relaxed (-0.503, -1.256, 1.049); force (-15294, -7342, -5629); work (680)
C6: at (0.583, -0.838, 1.455); relaxed (0.646, -0.783, 1.623); force (14551, 4010, 8224); work (1259)
C7: at (0.996, 0.302, 0.882); relaxed (1.075, 0.427, 1.029); force (9847, 3643, 5721); work (1037)
C8: at (0.199, 1.023, 0.246); relaxed (0.242, 0.838, 0.013); force (-5936, 495, -7244); work (671)
C9: at (0.394, 1.980, -0.894); relaxed (0.373, 2.019, -0.806); force (3065, 359, 8688); work (357)
C10: at (-0.344, 2.455, -1.819); relaxed (-0.320, 2.495, -1.878); force (-7380, -2517, -5688); work (29)
C11: at (0.190, 3.553, -2.327); relaxed (0.312, 3.720, -2.250); force (6792, 8046, 576); work (1108)
C12: at (1.340, 4.006, -1.396); relaxed (1.337, 3.893, -1.381); force (-26665, -23239, -4097); work (1322)
O13: at (1.286, 3.051, -0.414); relaxed (1.392, 2.866, -0.491); force (266, -1781, -1635); work (242)
S14: at (-1.102, -0.286, 0.007); relaxed (-1.083, -0.236, -0.204); force (-2724, 2707, -3212); work (381)
H15: at (-1.001, -3.585, -0.617); relaxed (-0.952, -3.603, -0.670); force (133, -494, 357); work (-2)
H16: at (0.524, -4.078, 0.450); relaxed (0.357, -4.019, 0.487); force (-3701, 303, -53); work (317)
H17: at (-1.176, -4.845, 0.609); relaxed (-1.223, -4.850, 0.579); force (-1864, -3747, 859); work (40)
H18: at (1.117, -1.097, 2.299); relaxed (1.135, -1.287, 2.442); force (1145, -1346, 1599); work (253)
H19: at (2.000, 0.942, 1.370); relaxed (1.950, 0.982, 1.324); force (-2422, -2245, -1636); work (53)
H20: at (-1.381, 1.985, -2.344); relaxed (-1.171, 2.027, -2.342); force (3256, 954, 1790); work (364)
H21: at (0.185, 4.339, -3.093); relaxed (0.040, 4.379, -3.054); force (-1473, -1272, -386); work (74)
H22: at (1.921, 4.502, -1.308); relaxed (2.085, 4.654, -1.262); force (21908, 19634, 2707); work (3351)

Sum of the work: 12286 meV. Energy above the relaxed shape: 11360 meV